Effects of one substituent (calculated, isolated molecules, 298.15 K, from a machine-learned potential, ±1.8 kJ/mol)

**Bond dissociation enthalpy**

| substituent | molecule | product | bond dissociation enthalpy (kJ/mol) |
| --- | --- | --- | --- |
| dimethylamino | CN(C)c1cccc(Cl)n1 | CN(C)c1c[c]cc(Cl)n1 + [H] | 469.4 |
| tert-butyl | CC(C)(C)c1cccc(Cl)n1 | CC(C)(C)c1c[c]cc(Cl)n1 + [H] | 469.4 |
| cyclopropyl | Clc1cccc(C2CC2)n1 | Clc1c[c]cc(C2CC2)n1 + [H] | 470.3 |
| benzyl | Clc1cccc(Cc2ccccc2)n1 | Clc1c[c]cc(Cc2ccccc2)n1 + [H] | 470.3 |
| phenyl | Clc1cccc(-c2ccccc2)n1 | Clc1c[c]cc(-c2ccccc2)n1 + [H] | 470.7 |
| amino | Nc1cccc(Cl)n1 | Nc1c[c]cc(Cl)n1 + [H] | 470.8 |
| H | 2-chloropyridine (Clc1ccccn1) | Clc1c[c]ccn1 + [H] | 470.9 |
| methylthio | CSc1cccc(Cl)n1 | CSc1c[c]cc(Cl)n1 + [H] | 470.9 |
| vinyl | C=Cc1cccc(Cl)n1 | C=Cc1c[c]cc(Cl)n1 + [H] | 471.0 |
| acetyl | CC(=O)c1cccc(Cl)n1 | CC(=O)c1c[c]cc(Cl)n1 + [H] | 471.2 |
| mercapto | Sc1cccc(Cl)n1 | Sc1c[c]cc(Cl)n1 + [H] | 471.5 |
| hydroxymethyl | OCc1cccc(Cl)n1 | OCc1c[c]cc(Cl)n1 + [H] | 471.8 |
| acetamido | CC(=O)Nc1cccc(Cl)n1 | CC(=O)Nc1c[c]cc(Cl)n1 + [H] | 472.0 |
| formyl | O=Cc1cccc(Cl)n1 | O=Cc1c[c]cc(Cl)n1 + [H] | 472.0 |
| bromo | Clc1cccc(Br)n1 | Clc1c[c]cc(Br)n1 + [H] | 472.2 |
| hydroxy | Oc1cccc(Cl)n1 | Oc1c[c]cc(Cl)n1 + [H] | 472.7 |
| acetoxy | CC(=O)Oc1cccc(Cl)n1 | CC(=O)Oc1c[c]cc(Cl)n1 + [H] | 473.7 |
| trifluoromethyl | FC(F)(F)c1cccc(Cl)n1 | FC(F)(F)c1c[c]cc(Cl)n1 + [H] | 474.0 |
| fluoro | Fc1cccc(Cl)n1 | Fc1c[c]cc(Cl)n1 + [H] | 474.3 |
| nitro | O=[N+]([O-])c1cccc(Cl)n1 | O=[N+]([O-])c1c[c]cc(Cl)n1 + [H] | 475.5 |

| substituent | molecule | product | bond dissociation enthalpy (kJ/mol) |
| --- | --- | --- | --- |
| ethynyl | C#CCNC | C#C[CH2] + C[NH] | 295.8 |
| cyano | CNCC#N | C[NH] + [CH2]C#N | 313.9 |
| methylthio | CNCSC | C[NH] + [CH2]SC | 319.6 |
| dimethylamino | CNCN(C)C | C[NH] + [CH2]N(C)C | 321.1 |
| acetyl | CNCC(C)=O | C[NH] + [CH2]C(C)=O | 322.6 |
| amino | CNCN | C[NH] + [CH2]N | 326.4 |
| mercapto | CNCS | C[NH] + [CH2]S | 327.5 |
| acetamido | CNCNC(C)=O | C[NH] + [CH2]NC(C)=O | 328.9 |
| carboxy | CNCC(=O)O | C[NH] + [CH2]C(=O)O | 329.2 |
| methoxycarbonyl | CNCC(=O)OC | C[NH] + [CH2]C(=O)OC | 330.3 |
| methyl | CCNC | [CH2]C + C[NH] | 343.6 |
| ethyl | CCCNC | [CH2]CC + C[NH] | 344.3 |
| aminomethyl | CNCCN | C[NH] + [CH2]CN | 349.3 |
| benzyl | CNCCc1ccccc1 | C[NH] + [CH2]Cc1ccccc1 | 351.0 |
| hydroxymethyl | CNCCO | C[NH] + [CH2]CO | 354.5 |
| methylsulfonyl | CNCS(C)(=O)=O | C[NH] + [CH2]S(C)(=O)=O | 360.7 |
| chloro | CNCCl | C[NH] + [CH2]Cl | 361.9 |
| nitro | CNC[N+](=O)[O-] | C[NH] + [CH2][N+](=O)[O-] | 367.4 |
| bromo | CNCBr | C[NH] + [CH2]Br | 369.0 |
| acetoxy | CNCOC(C)=O | C[NH] + [CH2]OC(C)=O | 369.1 |

**Deprotonation enthalpy**

| substituent | molecule | product | deprotonation enthalpy (kJ/mol) |
| --- | --- | --- | --- |
| dihydroxyboryl | CN(C)NC(B(O)O)C(=O)O | CN(C)N[C-](B(O)O)C(=O)O | 1447.3 |
| difluoromethyl | CN(C)NC(C(=O)O)C(F)F | CN(C)N[C-](C(=O)O)C(F)F | 1454.2 |
| methylthio | CSC(NN(C)C)C(=O)O | CS[C-](NN(C)C)C(=O)O | 1469.9 |
| chloro | CN(C)NC(Cl)C(=O)O | CN(C)N[C-](Cl)C(=O)O | 1498.8 |
| tert-butyl | CN(C)NC(C(=O)O)C(C)(C)C | CN(C)N[C-](C(=O)O)C(C)(C)C | 1518.5 |
| H | CN(C)NCC(=O)O | CN(C)N[CH-]C(=O)O | 1519.9 |